**Bond strengths, calculated (isolated molecules, 298.15 K, from a machine-learned potential, ±0.5 kcal/mol)**

CC(=O)Nc1ccc(-c2ccccc2)cc1

| bond | radicals formed | bond dissociation enthalpy (kcal/mol) |
| --- | --- | --- |
| C-C | CC(=O)Nc1cc[c]cc1 + [c]1ccccc1 | 118.8 |
| C-H | CC(=O)Nc1[c]cc(-c2ccccc2)cc1 + [H] | 113.3 |
| C-H | CC(=O)Nc1ccc(-c2cc[c]cc2)cc1 + [H] | 113.0 |
| C-H | CC(=O)Nc1ccc(-c2c[c]ccc2)cc1 + [H] | 112.6 |
| C-H | CC(=O)Nc1c[c]c(-c2ccccc2)cc1 + [H] | 112.4 |
| C-H | CC(=O)Nc1ccc(-c2[c]cccc2)cc1 + [H] | 112.3 |
| C-N | CC([NH])=O + [c]1ccc(-c2ccccc2)cc1 | 110.0 |
| C-H | [CH2]C(=O)Nc1ccc(-c2ccccc2)cc1 + [H] | 97.8 |
| N-H | CC(=O)[N]c1ccc(-c2ccccc2)cc1 + [H] | 94.9 |
| C-C | [CH3] + O=[C]Nc1ccc(-c2ccccc2)cc1 | 87.8 |
| C-N | C[C]=O + [NH]c1ccc(-c2ccccc2)cc1 | 81.8 |

O=Cc1ccncc1C1CC1

| bond | radicals formed | bond dissociation enthalpy (kcal/mol) |
| --- | --- | --- |
| C-C | O=Cc1[c]cncc1 + [CH]1CC1 | 113.9 |
| C-H | O=Cc1[c]cncc1C1CC1 + [H] | 113.7 |
| C-H | O=Cc1ccncc1C1[CH]C1 + [H] | 108.6 |
| C-H | O=Cc1c[c]ncc1C1CC1 + [H] | 108.0 |
| C-H | O=Cc1ccn[c]c1C1CC1 + [H] | 106.1 |
| C-H | O=Cc1ccncc1[C]1CC1 + [H] | 96.1 |
| C-C | [CH]=O + [c]1ccncc1C1CC1 | 94.3 |
| C-H | O=[C]c1ccncc1C1CC1 + [H] | 90.7 |

CC#CC(O)CC(=O)CCF

| bond | radicals formed | bond dissociation enthalpy (kcal/mol) |
| --- | --- | --- |
| C-C | [CH3] + [C]#CC(O)CC(=O)CCF | 125.7 |
| C-C | [C]#CC + O=C(C[CH]O)CCF | 118.3 |
| C-F | [CH2]CC(=O)CC(O)C#CC + [F] | 112.1 |
| O-H | CC#CC([O])CC(=O)CCF + [H] | 108.8 |
| C-H | CC#CC(O)CC(=O)C[CH]F + [H] | 100.1 |
| C-H | CC#CC(O)[CH]C(=O)CCF + [H] | 94.8 |
| C-H | CC#CC(O)CC(=O)[CH]CF + [H] | 93.4 |
| C-H | [CH2]C#CC(O)CC(=O)CCF + [H] | 91.4 |
| C-C | [CH2]C(O)C#CC + O=[C]CCF | 87.2 |
| C-C | [CH2]C(=O)CC(O)C#CC + [CH2]F | 85.7 |
| C-C | CC#CC(O)C[C]=O + [CH2]CF | 85.0 |
| C-H | CC#C[C](O)CC(=O)CCF + [H] | 84.1 |
| C-O | CC#C[CH]CC(=O)CCF + [OH] | 83.5 |
| C-C | CC#C[CH]O + [CH2]C(=O)CCF | 70.5 |

CCOS(=O)(=O)O

| bond | radicals formed | bond dissociation enthalpy (kcal/mol) |
| --- | --- | --- |
| O-H | CCOS([O])(=O)=O + [H] | 108.8 |
| C-H | [CH2]COS(=O)(=O)O + [H] | 103.2 |
| C-H | C[CH]OS(=O)(=O)O + [H] | 99.7 |
| O-S | CCO[S](=O)=O + [OH] | 93.3 |
| C-C | [CH3] + [CH2]OS(=O)(=O)O | 93.1 |
| C-O | [CH2]C + [O]S(=O)(=O)O | 91.0 |
| O-S | CC[O] + O=[S](=O)O | 85.3 |

CC(C)(C)c1nnn[nH]1

| bond | radicals formed | bond dissociation enthalpy (kcal/mol) |
| --- | --- | --- |
| C-C | C[C](C)C + [c]1nnn[nH]1 | 111.6 |
| N-H | CC(C)(C)C1=NN=N[N]1 + [H] | 107.8 |
| C-H | [CH2]C(C)(C)c1nnn[nH]1 + [H] | 102.0 |
| C-C | [CH3] + C[C](C)c1nnn[nH]1 | 77.8 |

NC(C(=O)O)c1ccccc1

| bond | radicals formed | bond dissociation enthalpy (kcal/mol) |
| --- | --- | --- |
| C-H | NC(C(=O)O)c1[c]cccc1 + [H] | 113.1 |
| C-H | NC(C(=O)O)c1cc[c]cc1 + [H] | 113.0 |
| C-H | NC(C(=O)O)c1c[c]ccc1 + [H] | 112.7 |
| O-H | NC(C([O])=O)c1ccccc1 + [H] | 109.5 |
| C-O | NC([C]=O)c1ccccc1 + [OH] | 109.0 |
| N-H | [NH]C(C(=O)O)c1ccccc1 + [H] | 101.4 |
| C-C | N[CH]C(=O)O + [c]1ccccc1 | 81.6 |
| C-H | N[C](C(=O)O)c1ccccc1 + [H] | 73.7 |
| C-C | N[CH]c1ccccc1 + O=[C]O | 72.6 |
| C-N | [NH2] + O=C(O)[CH]c1ccccc1 | 69.8 |